Conformers, computed (isolated molecules, atoms numbered as in the SMILES, hydrogens last, ±0.4 kJ/mol):

CC(C)(C)[C@@H](Oc1ccccn1)O[C@@H]1CS[C@@H]2NCCC[C@@H]2C1

{"conformer": "1", "shape": "C1-C2-C5-O6 179°; C2-C5-O6-C7 -133°; C5-O6-C7-C8 174°; C2-C5-O13-C14 169°; C5-O13-C14-C15 -73°", "energy_above_the_lowest_kj_per_mol": 0.0}
{"conformer": "2", "shape": "C1-C2-C5-O6 -61°; C2-C5-O6-C7 -133°; C5-O6-C7-C8 173°; C2-C5-O13-C14 171°; C5-O13-C14-C15 -73°", "energy_above_the_lowest_kj_per_mol": 4.6}
{"conformer": "3", "shape": "C1-C2-C5-O6 178°; C2-C5-O6-C7 -134°; C5-O6-C7-C8 172°; C2-C5-O13-C14 169°; C5-O13-C14-C15 -73°", "energy_above_the_lowest_kj_per_mol": 13.6}
{"conformer": "4", "shape": "C1-C2-C5-O6 178°; C2-C5-O6-C7 -141°; C5-O6-C7-C8 -178°; C2-C5-O13-C14 164°; C5-O13-C14-C15 -141°", "energy_above_the_lowest_kj_per_mol": 13.8}
{"conformer": "5", "shape": "C1-C2-C5-O6 179°; C2-C5-O6-C7 -125°; C5-O6-C7-C8 32°; C2-C5-O13-C14 157°; C5-O13-C14-C15 -168°", "energy_above_the_lowest_kj_per_mol": 27.4}

CC(C)(C)[C@@H](Oc1ccccn1)O[C@@H]1CS[C@@H]2NCCC[C@H]2C1

{"conformer": "1", "shape": "C1-C2-C5-O6 -61°; C2-C5-O6-C7 -137°; C5-O6-C7-C8 179°; C2-C5-O13-C14 165°; C5-O13-C14-C15 -140°; O13 on C14 axial; N18 on C17 equatorial; C21 on C22 equatorial; S16 on C17 equatorial; C23 on C22 equatorial", "energy_above_the_lowest_kj_per_mol": 0.0}
{"conformer": "2", "shape": "C1-C2-C5-O6 -60°; C2-C5-O6-C7 -142°; C5-O6-C7-C8 -180°; C2-C5-O13-C14 160°; C5-O13-C14-C15 -143°", "energy_above_the_lowest_kj_per_mol": 11.1}
{"conformer": "3", "shape": "C1-C2-C5-O6 63°; C2-C5-O6-C7 -133°; C5-O6-C7-C8 50°; C2-C5-O13-C14 -178°; C5-O13-C14-C15 -59°; O13 on C14 axial; N18 on C17 equatorial; C21 on C22 equatorial; S16 on C17 equatorial; C23 on C22 equatorial", "energy_above_the_lowest_kj_per_mol": 13.2}
{"conformer": "4", "shape": "C1-C2-C5-O6 -179°; C2-C5-O6-C7 -152°; C5-O6-C7-C8 -173°; C2-C5-O13-C14 -83°; C5-O13-C14-C15 -106°; O13 on C14 axial; N18 on C17 equatorial; C21 on C22 equatorial; S16 on C17 equatorial; C23 on C22 equatorial", "energy_above_the_lowest_kj_per_mol": 17.1}
{"conformer": "5", "shape": "C1-C2-C5-O6 50°; C2-C5-O6-C7 68°; C5-O6-C7-C8 -132°; C2-C5-O13-C14 175°; C5-O13-C14-C15 -67°; O13 on C14 axial; N18 on C17 equatorial; C21 on C22 equatorial; S16 on C17 equatorial; C23 on C22 equatorial", "energy_above_the_lowest_kj_per_mol": 21.7}

CC(C)(C)[C@@H](Oc1ccccn1)O[C@H]1CS[C@@H]2NCCC[C@H]2C1

{"conformer": "1", "shape": "C1-C2-C5-O6 -60°; C2-C5-O6-C7 -134°; C5-O6-C7-C8 176°; C2-C5-O13-C14 171°; C5-O13-C14-C15 162°; O13 on C14 equatorial; N18 on C17 equatorial; C21 on C22 equatorial; S16 on C17 equatorial; C23 on C22 equatorial", "energy_above_the_lowest_kj_per_mol": 0.0}
{"conformer": "2", "shape": "C1-C2-C5-O6 178°; C2-C5-O6-C7 -138°; C5-O6-C7-C8 -180°; C2-C5-O13-C14 164°; C5-O13-C14-C15 98°; O13 on C14 equatorial; N18 on C17 equatorial; C21 on C22 equatorial; S16 on C17 equatorial; C23 on C22 equatorial", "energy_above_the_lowest_kj_per_mol": 1.1}
{"conformer": "3", "shape": "C1-C2-C5-O6 178°; C2-C5-O6-C7 -115°; C5-O6-C7-C8 -41°; C2-C5-O13-C14 162°; C5-O13-C14-C15 87°; O13 on C14 equatorial; N18 on C17 equatorial; C21 on C22 equatorial; S16 on C17 equatorial; C23 on C22 equatorial", "energy_above_the_lowest_kj_per_mol": 22.6}
{"conformer": "4", "shape": "C1-C2-C5-O6 178°; C2-C5-O6-C7 -115°; C5-O6-C7-C8 178°; C2-C5-O13-C14 149°; C5-O13-C14-C15 73°", "energy_above_the_lowest_kj_per_mol": 27.4}
{"conformer": "5", "shape": "C1-C2-C5-O6 49°; C2-C5-O6-C7 94°; C5-O6-C7-C8 159°; C2-C5-O13-C14 145°; C5-O13-C14-C15 69°; O13 on C14 equatorial; N18 on C17 equatorial; C21 on C22 equatorial; S16 on C17 equatorial; C23 on C22 equatorial", "energy_above_the_lowest_kj_per_mol": 32.0}

CC(C)(C)[C@@H](Oc1nnc(C(=O)O)[nH]1)c1nncn1C(C)(C)C

{"conformer": "1", "shape": "C1-C2-C5-O6 68°; C2-C5-O6-C7 -175°; C5-O6-C7-N8 38°; N9-C10-C11-O12 179°; C10-C11-O13-H34 0°; hydrogen bond O13-H···N9 2.17 Å", "energy_above_the_lowest_kj_per_mol": 0.0}
{"conformer": "2", "shape": "C1-C2-C5-O6 -52°; C2-C5-O6-C7 -104°; C5-O6-C7-N8 -2°; N9-C10-C11-O12 -179°; C10-C11-O13-H34 180°", "energy_above_the_lowest_kj_per_mol": 2.7}
{"conformer": "3", "shape": "C1-C2-C5-O6 174°; C2-C5-O6-C7 96°; C5-O6-C7-N8 164°; N9-C10-C11-O12 180°; C10-C11-O13-H34 0°; hydrogen bond O13-H···N9 2.16 Å; hydrogen bond N14-H···N16 2.18 Å", "energy_above_the_lowest_kj_per_mol": 10.0}
{"conformer": "4", "shape": "C1-C2-C5-O6 172°; C2-C5-O6-C7 57°; C5-O6-C7-N8 -135°; N9-C10-C11-O12 179°; C10-C11-O13-H34 180°; hydrogen bond N14-H···N16 1.97 Å", "energy_above_the_lowest_kj_per_mol": 12.2}
{"conformer": "5", "shape": "C1-C2-C5-O6 -174°; C2-C5-O6-C7 -175°; C5-O6-C7-N8 43°; N9-C10-C11-O12 -1°; C10-C11-O13-H34 179°", "energy_above_the_lowest_kj_per_mol": 14.2}

CC(C)(C)[C@@H](Sc1ncns1)c1cccc2oc3ccccc3c12

{"conformer": "1", "shape": "C1-C2-C5-S6 -57°; C2-C5-S6-C7 -161°; C5-S6-C7-N8 17°; C2-C5-C12-C13 -78°", "energy_above_the_lowest_kj_per_mol": 0.0}
{"conformer": "2", "shape": "C1-C2-C5-S6 179°; C2-C5-S6-C7 -100°; C5-S6-C7-N8 -6°; C2-C5-C12-C13 -77°", "energy_above_the_lowest_kj_per_mol": 2.0}
{"conformer": "3", "shape": "C1-C2-C5-S6 62°; C2-C5-S6-C7 -105°; C5-S6-C7-N8 -1°; C2-C5-C12-C13 -77°", "energy_above_the_lowest_kj_per_mol": 2.0}
{"conformer": "4", "shape": "C1-C2-C5-S6 177°; C2-C5-S6-C7 -102°; C5-S6-C7-N8 -1°; C2-C5-C12-C13 98°", "energy_above_the_lowest_kj_per_mol": 15.1}
{"conformer": "5", "shape": "C1-C2-C5-S6 180°; C2-C5-S6-C7 -161°; C5-S6-C7-N8 22°; C2-C5-C12-C13 100°", "energy_above_the_lowest_kj_per_mol": 15.7}

CC(C)(C)[C@@H](c1c[nH]cn1)S(N)(=O)=O

{"conformer": "1", "shape": "C1-C2-C5-C6 50°; C2-C5-C6-C7 74°; C2-C5-S11-N12 175°; C5-S11-N12-H28 -69°", "energy_above_the_lowest_kj_per_mol": 0.0}
{"conformer": "2", "shape": "C1-C2-C5-C6 165°; C2-C5-C6-C7 78°; C2-C5-S11-N12 172°; C5-S11-N12-H28 104°", "energy_above_the_lowest_kj_per_mol": 2.8}
{"conformer": "3", "shape": "C1-C2-C5-C6 -73°; C2-C5-C6-C7 -108°; C2-C5-S11-N12 -69°; C5-S11-N12-H28 172°; hydrogen bond N12-H···N10 2.17 Å", "energy_above_the_lowest_kj_per_mol": 8.6}
{"conformer": "4", "shape": "C1-C2-C5-C6 67°; C2-C5-C6-C7 80°; C2-C5-S11-N12 72°; C5-S11-N12-H28 126°", "energy_above_the_lowest_kj_per_mol": 11.7}